## Vibrations of NCNC(=O)NB(O)O, C2H8BN3O3 (computed, gas phase, harmonic)

Frequencies (harmonic, cm-1): 57, 78, 122, 144, 173, 277, 327, 334, 394, 400, 470, 501, 562, 581, 670, 741, 779, 815, 850, 884, 918, 1008, 1028, 1122, 1137, 1142, 1208, 1274, 1396, 1406, 1420, 1449, 1489, 1536, 1570, 1669, 1729, 3091, 3148, 3515, 3605, 3620, 3637, 3652, 3882
Zero-point energy: 357.7 kJ/mol
Entropy at 298.15 K (vibrations below 60 cm^-1 counted as 60): 405.4 J/(mol K)
Rotational constants (GHz): 4.444, 0.772, 0.695